# Isomers, calculated (isolated molecules, 298.15 K, ±0.5 kcal/mol)

## C11H18N2O2

{"isomer": "CC(=O)N[C@@]12CCC[C@@H]1N[C@@H](C(C)=O)C2", "enthalpy_above_the_lowest_of_these_kcal_per_mol": 0.0}
{"isomer": "CO[C@@](O)(CN(C)C)c1ccc(N)cc1", "enthalpy_above_the_lowest_of_these_kcal_per_mol": 26.5}
{"isomer": "C#CCNC(=O)[C@@H](CNC(C)=O)C(C)C", "enthalpy_above_the_lowest_of_these_kcal_per_mol": 30.7}
{"isomer": "COc1ccc([C@@](N)(O)CN(C)C)cc1", "enthalpy_above_the_lowest_of_these_kcal_per_mol": 31.4}
{"isomer": "Cn1nc(C[C@@H]2CCCCO2)cc1CO", "enthalpy_above_the_lowest_of_these_kcal_per_mol": 33.9}

## C11H22BN7O4

{"isomer": "CN(C)CN(CC#N)[C@@H](B(O)O)C(=O)[C@@H]1NCN[C@]1(N)C(N)=O", "enthalpy_above_the_lowest_of_these_kcal_per_mol": 0.0}
{"isomer": "CN(C)CN(CC#N)[C@@H](B(O)O)C(=O)[C@H]1NCN[C@]1(N)C(N)=O", "enthalpy_above_the_lowest_of_these_kcal_per_mol": 2.6}
{"isomer": "CN(C)CN(CC#N)[C@@H](B(O)O)C(=O)[C@H]1NCN[C@@]1(N)C(N)=O", "enthalpy_above_the_lowest_of_these_kcal_per_mol": 4.6}